## Conformers (computed, gas phase, atoms numbered as in the SMILES, hydrogens last, ±0.004 eV)

### CS[C@@]1(O[C@@H](C)N)SCC[C@@H](NO)N1C(F)F

conformer,shape,ΔE (eV)
1,C1-S2-C3-O4 -53°; S2-C3-O4-C5 177°; C3-O4-C5-C6 140°; O4-C5-N7-H25 66°; C10-C11-N12-O13 -74°; S2 on C3 axial; O4 on C3 equatorial; N12 on C11 axial; C15 on N14 equatorial,0.000
2,C1-S2-C3-O4 174°; S2-C3-O4-C5 55°; C3-O4-C5-C6 149°; O4-C5-N7-H25 -113°; C10-C11-N12-O13 -47°,0.114
3,C1-S2-C3-O4 60°; S2-C3-O4-C5 57°; C3-O4-C5-C6 148°; O4-C5-N7-H25 -140°; C10-C11-N12-O13 -160°; S2 on C3 equatorial; O4 on C3 axial; N12 on C11 equatorial; C15 on N14 axial,0.173
4,C1-S2-C3-O4 180°; S2-C3-O4-C5 172°; C3-O4-C5-C6 135°; O4-C5-N7-H25 60°; C10-C11-N12-O13 67°,0.240
5,C1-S2-C3-O4 161°; S2-C3-O4-C5 49°; C3-O4-C5-C6 132°; O4-C5-N7-H25 61°; C10-C11-N12-O13 -165°,0.297

### CS[C@@]1(O[C@H](C)N)SCC[C@@H](NO)N1C(F)F

conformer,shape,ΔE (eV)
1,C1-S2-C3-O4 60°; S2-C3-O4-C5 69°; C3-O4-C5-C6 -131°; O4-C5-N7-H25 -59°; C10-C11-N12-O13 -69°,0.000
2,C1-S2-C3-O4 172°; S2-C3-O4-C5 68°; C3-O4-C5-C6 -147°; O4-C5-N7-H25 131°; C10-C11-N12-O13 -47°,0.061
3,C1-S2-C3-O4 61°; S2-C3-O4-C5 59°; C3-O4-C5-C6 -139°; O4-C5-N7-H25 57°; C10-C11-N12-O13 -64°; S2 on C3 equatorial; O4 on C3 axial; N12 on C11 equatorial; C15 on N14 axial,0.172
4,C1-S2-C3-O4 -59°; S2-C3-O4-C5 -42°; C3-O4-C5-C6 -63°; O4-C5-N7-H25 67°; C10-C11-N12-O13 -160°; S2 on C3 equatorial; O4 on C3 axial; N12 on C11 equatorial; C15 on N14 axial,0.233
5,C1-S2-C3-O4 60°; S2-C3-O4-C5 64°; C3-O4-C5-C6 -141°; O4-C5-N7-H25 137°; C10-C11-N12-O13 38°; S2 on C3 equatorial; O4 on C3 axial; N12 on C11 equatorial; C15 on N14 axial,0.249

### CS[C@@]1(OC(F)(F)F)CCC[C@@H]2[C@@](F)(Br)CS[C@@]21C

conformer,shape,ΔE (eV)
1,C1-S2-C3-O4 63°; S2-C3-O4-C5 44°; C3-O4-C5-F6 163°; S2 on C3 equatorial; O4 on C3 axial; C13 on C12 axial; S17 on C18 equatorial; C19 on C18 axial,0.000
2,C1-S2-C3-O4 -97°; S2-C3-O4-C5 87°; C3-O4-C5-F6 -49°; S2 on C3 axial; O4 on C3 equatorial; C13 on C12 equatorial; S17 on C18 axial; C19 on C18 equatorial,0.063
3,C1-S2-C3-O4 23°; S2-C3-O4-C5 85°; C3-O4-C5-F6 74°; S2 on C3 axial; O4 on C3 equatorial; C13 on C12 equatorial; S17 on C18 axial; C19 on C18 equatorial,0.079
4,C1-S2-C3-O4 -144°; S2-C3-O4-C5 50°; C3-O4-C5-F6 -86°; S2 on C3 equatorial; O4 on C3 axial; C13 on C12 axial; S17 on C18 equatorial; C19 on C18 axial,0.108
5,C1-S2-C3-O4 63°; S2-C3-O4-C5 46°; C3-O4-C5-F6 -82°,0.133

### CS[C@@]1(OC(F)(F)F)CCC[C@@H]2[C@](F)(Br)CS[C@]21C

conformer,shape,ΔE (eV)
1,C1-S2-C3-O4 -73°; S2-C3-O4-C5 -32°; C3-O4-C5-F6 -44°; S2 on C3 axial; O4 on C3 equatorial; C13 on C12 equatorial; S17 on C18 equatorial; C19 on C18 axial,0.000
2,C1-S2-C3-O4 -98°; S2-C3-O4-C5 89°; C3-O4-C5-F6 -168°; S2 on C3 axial; O4 on C3 equatorial; C13 on C12 equatorial; S17 on C18 equatorial; C19 on C18 axial,0.021
3,C1-S2-C3-O4 24°; S2-C3-O4-C5 86°; C3-O4-C5-F6 -168°; S2 on C3 axial; O4 on C3 equatorial; C13 on C12 equatorial; S17 on C18 equatorial; C19 on C18 axial,0.026

### CS[C@@]1(OC(F)(F)F)CCC[C@@H]2[C@]1(C)SC[C@@]2(F)Br

conformer,shape,ΔE (eV)
1,C1-S2-C3-O4 50°; S2-C3-O4-C5 72°; C3-O4-C5-F6 74°; S2 on C3 equatorial; O4 on C3 axial; C17 on C12 equatorial; C14 on C13 axial; S15 on C13 equatorial,0.000
2,C1-S2-C3-O4 -88°; S2-C3-O4-C5 52°; C3-O4-C5-F6 50°; S2 on C3 equatorial; O4 on C3 axial; C17 on C12 equatorial; C14 on C13 axial; S15 on C13 equatorial,0.050
3,C1-S2-C3-O4 -139°; S2-C3-O4-C5 47°; C3-O4-C5-F6 37°; S2 on C3 equatorial; O4 on C3 axial; C17 on C12 equatorial; C14 on C13 axial; S15 on C13 equatorial,0.088
4,C1-S2-C3-O4 -47°; S2-C3-O4-C5 -59°; C3-O4-C5-F6 -89°; S2 on C3 equatorial; O4 on C3 axial; C17 on C12 equatorial; C14 on C13 axial; S15 on C13 equatorial,0.105
5,C1-S2-C3-O4 95°; S2-C3-O4-C5 -63°; C3-O4-C5-F6 29°; S2 on C3 equatorial; O4 on C3 axial; C17 on C12 equatorial; C14 on C13 axial; S15 on C13 equatorial,0.157

### CS[C@@]1(OC(F)(F)F)CNSC1

conformer,shape,ΔE (eV)
1,C1-S2-C3-O4 -56°; S2-C3-O4-C5 -84°; C3-O4-C5-F6 161°,0.000
2,C1-S2-C3-O4 60°; S2-C3-O4-C5 78°; C3-O4-C5-F6 -41°,0.017
3,C1-S2-C3-O4 -85°; S2-C3-O4-C5 52°; C3-O4-C5-F6 169°,0.075
4,C1-S2-C3-O4 66°; S2-C3-O4-C5 -155°; C3-O4-C5-F6 76°,0.126
5,C1-S2-C3-O4 180°; S2-C3-O4-C5 84°; C3-O4-C5-F6 -43°,0.135